## Electron affinities of radicals, calculated (gas phase, 298.15 K, ±1.8 kJ/mol)

radical: anion | electron affinity (kJ/mol)
[O]OCC1CCC1: [O-]OCC1CCC1 | 125.8
[O]OCCc1ccccc1: [O-]OCCc1ccccc1 | 152.7
[O]OCCl: [O-]OCCl | 199.6